A distorted molecule: computed positions (Å) and forces (eV/Å, ±0.009); atoms in the order of the SMILES, hydrogens last

**O=C(O)CCC(=O)/C=C(\O)[C@@H]1CO1**

Energy above the relaxed shape: 0.725 eV

23
positions, forces
O -1.946 -0.519 2.077 0.011 0.002 -0.011
C -2.048 0.649 2.347 -0.015 -0.004 0.020
O -3.202 1.200 2.769 0.017 0.027 0.000
C -0.936 1.658 2.285 -0.011 0.006 -0.013
C 0.282 1.087 1.589 -0.048 0.041 0.007
C 0.023 0.808 0.129 0.572 -0.440 -0.013
O -0.933 1.353 -0.442 -0.192 -0.130 -0.975
C 0.926 -0.073 -0.570 -0.547 0.509 0.360
C 0.735 -0.333 -1.887 1.927 -1.698 -0.826
O -0.134 0.087 -2.738 -3.942 3.907 2.981
C 1.581 -1.267 -2.665 0.801 -0.485 0.621
C 1.608 -2.692 -2.315 0.011 0.098 0.058
O 2.694 -1.827 -1.986 0.161 -0.193 -0.063
H -3.852 0.488 2.785 -0.014 -0.016 0.004
H -1.309 2.541 1.770 0.002 -0.001 0.013
H -0.701 1.956 3.308 -0.003 -0.002 -0.002
H 1.113 1.795 1.642 -0.009 -0.008 -0.007
H 0.614 0.168 2.070 -0.009 0.009 -0.027
H 1.750 -0.544 -0.057 -0.017 -0.014 -0.094
H -0.750 0.774 -1.984 1.324 -1.617 -2.034
H 1.753 -0.978 -3.694 -0.021 0.047 0.020
H 1.019 -3.024 -1.470 -0.002 -0.017 0.004
H 1.817 -3.420 -3.086 0.005 -0.024 -0.026

Bond to hydrogen, length, relaxed length, force on H away from its neighbour:
O3–H14 0.964 0.964 0.021
C4–H15 1.088 1.088 -0.008
C4–H16 1.091 1.091 -0.003
C5–H17 1.093 1.093 -0.012
C5–H18 1.089 1.089 -0.022
C8–H19 1.079 1.079 -0.052
O10–H20 1.192 0.992 -2.904
C11–H21 1.083 1.083 -0.010
C12–H22 1.082 1.082 0.009
C12–H23 1.081 1.081 0.036